# Geometry, computed (gas phase, Å, at the energy minimum)

33
C14H17ClO
C -0.11 0.50 -0.30
C 1.26 1.12 -0.18
C 1.35 2.38 -1.01
H -3.56 -3.18 -0.87
H 0.57 -0.21 2.17
H 1.99 0.41 -0.58
C -0.29 -0.70 -0.98
C 1.58 0.21 2.16
H 0.64 3.16 -0.76
C 1.64 1.44 1.27
C 2.22 2.56 -2.00
C -4.11 -2.36 -1.33
H -1.14 2.04 0.80
H -3.37 1.00 0.57
O -3.92 -1.16 -0.61
H 2.94 1.80 -2.27
H 2.65 1.85 1.30
H -3.80 -2.25 -2.37
H 3.61 -0.54 1.81
C -2.65 -0.67 -0.55
H 2.24 3.48 -2.56
C -1.54 -1.30 -1.11
H 0.57 -1.19 -1.42
C 2.57 -0.84 1.79
H 2.96 -2.81 1.16
H -5.18 -2.57 -1.29
C -2.49 0.53 0.14
H -1.63 -2.23 -1.65
Cl 1.90 0.72 3.86
C -1.24 1.10 0.26
H 1.18 -2.39 1.42
C 2.22 -2.08 1.44
H 0.97 2.20 1.68
SMILES: C=C[C@@H](Cl)C[C@H](C=C)c1ccc(OC)cc1

31
C13H14ClNO2
H 1.73 2.38 1.02
O -1.60 3.12 -3.82
C -0.30 -0.95 0.96
Cl 3.81 -1.04 1.14
O -0.81 1.45 -4.96
H -1.65 2.83 -1.45
H 2.09 0.23 3.19
H 1.68 2.62 2.86
C -1.24 1.84 -1.46
C 2.16 -0.32 1.07
H -0.13 -0.46 -3.70
H -2.83 -3.12 1.98
H -2.29 -1.54 2.77
C 1.14 -1.45 1.11
C -1.03 1.12 -0.29
C 1.80 1.95 2.02
C -0.91 1.24 -2.67
C -1.26 -2.11 1.02
H -1.17 -2.85 0.24
H 2.11 0.21 0.12
H -0.53 -0.28 1.79
C -0.18 -0.74 -1.56
C -2.17 -2.27 1.98
H -1.29 1.56 0.66
H 1.38 -2.17 0.33
N -1.12 1.99 -3.91
C -0.50 -0.17 -0.33
H 1.23 -1.97 2.07
C 2.01 0.65 2.19
C -0.38 -0.04 -2.74
H 0.24 -1.74 -1.61
SMILES: C=C[C@@H](Cl)C[C@H](C=C)c1ccc([N+](=O)[O-])cc1